Reaction thermochemistry, calculated (gas phase, 298.15 K, ±0.5 kcal/mol)

reaction,heat of reaction (kcal/mol),Gibbs energy of reaction (kcal/mol),log10 K
CSCPC(C)=O + OO → CC(=O)PCS(C)=O + O,-54.1,-51.7,37.9
CSCPCCO + OO → CS(=O)CPCCO + O,-55.3,-53.1,38.9
CSCPSC + ClCl → CSPCSCCl + Cl,-27.6,-27.1,19.9
CSPC[SiH3] + ClCl → [SiH3]CPSCCl + Cl,-27.6,-26.8,19.6